## Calculated isomers (gas phase, 298.15 K)

### C11H22NOP (±0.01 eV)

| isomer | enthalpy above the lowest of these (eV) |
| --- | --- |
| CC[P@](C)[C@H]1CCC[C@H](NC(C)=O)C1 | 0.062 |
| CC[P@](C)[C@@H]1CCC[C@@H](NC(C)=O)C1 | 0.056 |
| CC[P@](C)[C@H]1CCC[C@@H](NC(C)=O)C1 | 0.001 |
| CC[P@](C)[C@@H]1CCC[C@H](NC(C)=O)C1 | 0.000 |

### C12H15ClN4O3S (±0.013 eV)

| isomer | enthalpy above the lowest of these (eV) |
| --- | --- |
| O=[N+]([O-])[C@H]1C[C@@H]2CCCOC[C@@]2(/N=N/c2cc(Cl)ns2)C1 | 0.019 |
| O=[N+]([O-])[C@H]1C[C@@H]2CCCOC[C@]2(/N=N/c2cc(Cl)ns2)C1 | 0.000 |

### C15H13ClN4O3 (±0.014 eV)

| isomer | enthalpy above the lowest of these (eV) |
| --- | --- |
| Cc1ccc(NC(=O)C/N=C\c2ccncc2)c([N+](=O)[O-])c1Cl | 0.244 |
| Cc1ccc(NC(=O)C/N=C/c2ccncc2)c([N+](=O)[O-])c1Cl | 0.000 |

### C11H19NS2 (±0.03 eV)

| isomer | enthalpy above the lowest of these (eV) |
| --- | --- |
| CC[C@]12CNCS[C@H]1[C@@H]1CSCC[C@@H]12 | 0.998 |
| CN[C@H]1C[C@H]2S[C@@H]3CCC[C@@H]3[C@H]2CS1 | 0.163 |
| C1CC[C@H]2N[C@H]3SCC[C@H]3SC[C@@H]2C1 | 0.140 |
| C1CC[C@]23CCCS[C@H]2SCN[C@H]3C1 | 0.000 |

### C4H8FNO2S (±0.008 eV)

| isomer | enthalpy above the lowest of these (eV) |
| --- | --- |
| C[S@](=O)C[C@@H](F)C(N)=O | 0.004 |
| C[S@](=O)C[C@H](F)C(N)=O | 0.000 |

### C10H8F4O2 (±0.03 eV)

| isomer | enthalpy above the lowest of these (eV) |
| --- | --- |
| Fc1ccc(CO/C=C/OC(F)(F)F)cc1 | 1.132 |
| O/C(=C\c1ccc(F)cc1)COC(F)(F)F | 0.346 |
| O=C[C@H](COC(F)(F)F)c1ccc(F)cc1 | 0.208 |
| CC(=O)c1cc(F)c(OC(F)(F)F)cc1C | 0.017 |
| O=C(Cc1ccc(F)cc1)[C@H](O)C(F)(F)F | 0.000 |

### C4H7N3O (±0.016 eV)

| isomer | enthalpy above the lowest of these (eV) |
| --- | --- |
| COC/C=C/N=[N+]=[N-] | 3.269 |
| CN(C)c1cnon1 | 3.019 |
| CN(C)c1nnco1 | 1.487 |
| OCCc1c[nH]nn1 | 1.381 |
| COCc1nc[nH]n1 | 1.242 |
| Nc1cc(CO)[nH]n1 | 0.907 |
| NCc1cc(O)n[nH]1 | 0.840 |
| C[C@](N)(C#N)C(N)=O | 0.000 |

### C8H8N4OS (±0.03 eV)

| isomer | enthalpy above the lowest of these (eV) |
| --- | --- |
| C#C[C@H]1SCC[C@H]1C(=O)c1nn[nH]n1 | 3.786 |
| OCc1cncc(Sc2nc[nH]n2)c1 | 1.461 |
| CSc1c(C)c(O)nc2nncnc12 | 1.352 |
| O[C@H](Sc1ncccn1)c1c[nH]cn1 | 0.838 |
| CNc1nccc2nsc(C(N)=O)c12 | 0.000 |